**Conformers of CC(C)CN=C=O, computed (gas phase, atoms numbered as in the SMILES, hydrogens last, from a machine-learned potential, ±0.4 kJ/mol)**

| conformer | shape | relative energy (kJ/mol) |
| --- | --- | --- |
| 1 | C1-C2-C4-N5 -61°; C2-C4-N5-C6 179° | 0.0 |
| 2 | C1-C2-C4-N5 -62°; C2-C4-N5-C6 -180° | 0.3 |